# Bond dissociation enthalpy by substituent, calculated (isolated molecules, 298.15 K, ±0.03 eV)

{"substituent": "2-furyl", "molecule": "COC(Cc1ccco1)(OC)C(C)C", "product": "COC([CH]c1ccco1)(OC)C(C)C + [H]", "bond_dissociation_enthalpy_ev": 3.885}
{"substituent": "acetamido", "molecule": "COC(CNC(C)=O)(OC)C(C)C", "product": "COC([CH]NC(C)=O)(OC)C(C)C + [H]", "bond_dissociation_enthalpy_ev": 3.919}
{"substituent": "phenoxy", "molecule": "COC(COc1ccccc1)(OC)C(C)C", "product": "COC([CH]Oc1ccccc1)(OC)C(C)C + [H]", "bond_dissociation_enthalpy_ev": 4.166}
{"substituent": "isopropyl", "molecule": "COC(CC(C)C)(OC)C(C)C", "product": "COC([CH]C(C)C)(OC)C(C)C + [H]", "bond_dissociation_enthalpy_ev": 4.186}
{"substituent": "acetoxy", "molecule": "COC(COC(C)=O)(OC)C(C)C", "product": "COC([CH]OC(C)=O)(OC)C(C)C + [H]", "bond_dissociation_enthalpy_ev": 4.278}
{"substituent": "carboxy", "molecule": "COC(CC(=O)O)(OC)C(C)C", "product": "COC([CH]C(=O)O)(OC)C(C)C + [H]", "bond_dissociation_enthalpy_ev": 4.332}
{"substituent": "nitro", "molecule": "COC(C[N+](=O)[O-])(OC)C(C)C", "product": "COC([CH][N+](=O)[O-])(OC)C(C)C + [H]", "bond_dissociation_enthalpy_ev": 4.393}
{"substituent": "H", "molecule": "COC(C)(OC)C(C)C", "product": "[CH2]C(OC)(OC)C(C)C + [H]", "bond_dissociation_enthalpy_ev": 4.448}